## Vibrations, computed (gas phase, harmonic)

### NC[C@H]1[C@H](CCc2ccccn2)CS[C@@]2(NN)CCCC[C@H]12, C17H28N4S

Frequencies (harmonic, cm-1): 29, 40, 66, 67, 84, 100, 108, 132, 161, 166, 201, 218, 240, 257, 277, 286, 319, 324, 336, 342, 359, 363, 375, 382, 412, 421, 453, 467, 477, 489, 504, 520, 571, 603, 617, 633, 670, 696, 758, 767, 777, 789, 804, 836, 852, 871, 886, 887, 896, 918, 939, 951, 963, 970, 980, 990, 1000, 1005, 1011, 1013, 1018, 1057, 1070, 1078, 1083, 1100, 1103, 1106, 1132, 1137, 1147, 1152, 1160, 1167, 1195, 1198, 1212, 1226, 1235, 1252, 1263, 1268, 1274, 1281, 1293, 1306, 1313, 1314, 1330, 1340, 1347, 1358, 1365, 1372, 1381, 1384, 1387, 1390, 1399, 1409, 1434, 1453, 1470, 1480, 1486, 1491, 1496, 1497, 1506, 1512, 1519, 1544, 1618, 1641, 1664, 1692, 2991, 3000, 3002, 3014, 3019, 3025, 3034, 3034, 3047, 3047, 3054, 3073, 3075, 3076, 3080, 3082, 3098, 3100, 3125, 3168, 3189, 3202, 3213, 3432, 3471, 3540, 3563, 3568
Zero-point energy: 12.092 eV
Entropy at 298.15 K (vibrations below 60 cm^-1 counted as 60): 613.6 J/(mol K)
Rotational constants (GHz): 0.370, 0.223, 0.218

### NC[C@H]1[C@H](C(F)(F)F)N(CCCc2nnn[nH]2)[C@@H]1CO, C10H17F3N6O

Frequencies (harmonic, cm-1): 23, 33, 55, 73, 86, 89, 100, 111, 130, 151, 168, 184, 205, 220, 242, 254, 276, 285, 323, 343, 351, 399, 415, 439, 486, 537, 540, 581, 600, 648, 667, 715, 718, 758, 813, 837, 840, 861, 868, 892, 930, 943, 998, 1011, 1016, 1039, 1045, 1056, 1076, 1078, 1092, 1102, 1113, 1114, 1133, 1146, 1149, 1171, 1181, 1193, 1205, 1235, 1242, 1268, 1277, 1279, 1294, 1309, 1317, 1345, 1350, 1358, 1378, 1388, 1396, 1407, 1417, 1422, 1423, 1451, 1471, 1484, 1494, 1501, 1505, 1513, 1602, 1667, 2973, 3000, 3002, 3031, 3052, 3055, 3073, 3078, 3079, 3082, 3102, 3116, 3132, 3459, 3522, 3605, 3844
Zero-point energy: 8.127 eV
Entropy at 298.15 K (vibrations below 60 cm^-1 counted as 60): 598.7 J/(mol K)
Rotational constants (GHz): 0.525, 0.221, 0.191

### NC[C@H]1[C@@H](CO)N(CCCc2nnn[nH]2)[C@@H]1C(F)(F)F, C10H17F3N6O

Frequencies (harmonic, cm-1): 17, 24, 34, 51, 75, 75, 90, 108, 142, 161, 193, 197, 211, 232, 264, 276, 307, 315, 325, 343, 346, 380, 445, 479, 525, 560, 565, 580, 617, 653, 683, 716, 723, 731, 762, 794, 837, 859, 886, 893, 941, 969, 997, 1000, 1021, 1039, 1045, 1062, 1067, 1075, 1083, 1092, 1108, 1112, 1135, 1140, 1156, 1174, 1186, 1204, 1227, 1241, 1252, 1272, 1274, 1279, 1305, 1318, 1331, 1335, 1340, 1360, 1374, 1381, 1389, 1411, 1416, 1428, 1441, 1464, 1481, 1487, 1492, 1504, 1514, 1527, 1592, 1658, 2997, 3007, 3012, 3023, 3035, 3042, 3061, 3076, 3078, 3093, 3094, 3098, 3124, 3500, 3586, 3648, 3669
Zero-point energy: 8.141 eV
Entropy at 298.15 K (vibrations below 60 cm^-1 counted as 60): 597.9 J/(mol K)
Rotational constants (GHz): 0.461, 0.210, 0.161

### NC[C@H]1[C@](Cl)(CC(=O)C2CCC2)CC[C@H]2SCC[C@@]21F, C15H23ClFNOS

Frequencies (harmonic, cm-1): 16, 39, 47, 67, 85, 96, 111, 129, 151, 160, 179, 202, 234, 243, 256, 269, 273, 288, 302, 314, 325, 339, 380, 406, 447, 464, 524, 541, 566, 591, 603, 606, 687, 708, 723, 781, 785, 790, 814, 841, 852, 861, 890, 903, 917, 936, 942, 950, 963, 985, 998, 1005, 1019, 1029, 1045, 1049, 1080, 1091, 1095, 1106, 1122, 1136, 1150, 1162, 1183, 1188, 1206, 1211, 1222, 1233, 1245, 1253, 1257, 1260, 1277, 1281, 1294, 1304, 1310, 1322, 1344, 1351, 1355, 1362, 1378, 1389, 1397, 1402, 1438, 1445, 1481, 1487, 1489, 1493, 1498, 1500, 1520, 1527, 1658, 1756, 3033, 3034, 3040, 3047, 3049, 3059, 3059, 3063, 3068, 3072, 3079, 3082, 3097, 3099, 3104, 3117, 3118, 3120, 3134, 3140, 3143, 3488, 3575
Zero-point energy: 9.969 eV
Entropy at 298.15 K (vibrations below 60 cm^-1 counted as 60): 607.3 J/(mol K)
Rotational constants (GHz): 0.548, 0.167, 0.163